# Computed heats of reaction (isolated molecules, 298.15 K, from a machine-learned potential, ±0.03 eV)

reaction	reaction enthalpy (eV)
CN(C)C(O)Cc1ccccc1 + chlorine (ClCl) → CN(C)C(O)Cc1ccccc1Cl + hydrogen chloride (Cl)	-1.282
CN(C)C(O)Cc1ccccc1 + methane (C) → ethylbenzene (CCc1ccccc1) + CN(C)CO	0.290